Computed acidities (gas phase, 298.15 K, machine-learned potential, ±0.02 eV)

O=C(O)C=Cc1cccs1

ion formed: atom | deprotonation enthalpy (eV)
- O=C([O-])C=Cc1cccs1: O | 14.802

C#CC=CC(=O)OCC#N

- [C-]#CC=CC(=O)OCC#N: C | 15.449
- C#CC=CC(=O)O[CH-]C#N: C | 15.497

C#CC=CC(=O)OCC1CO1

- [C-]#CC=CC(=O)OCC1CO1: C | 15.633

C#CC=CC(=O)OCCC(C)=O

- C#CC=CC(=O)OC[CH-]C(C)=O: C | 15.362
- [C-]#CC=CC(=O)OCCC(C)=O: C | 15.620
- C#CC=CC(=O)OCCC([CH2-])=O: C | 15.633

C#CC=CC(=O)OCCC=C

- [C-]#CC=CC(=O)OCCC=C: C | 15.718

C#CC=CC(=O)OCc1ccc(Cl)cc1

- [C-]#CC=CC(=O)OCc1ccc(Cl)cc1: C | 15.648